Enthalpies of isomers of C17H19NO3 (calculated, isolated molecules, 298.15 K, ±4 kJ/mol)

isomer: enthalpy above the lowest of these (kJ/mol)
O=C(C[C@@H]1CCC[C@H](Oc2ccccc2)C1)c1ncco1: 101
COC(=O)c1cc(OC2CCCCC2)c2cccnc2c1: 0
O=C(O[C@@H]1CCCOCNC1)c1cccc2ccccc12: 60
C[C@@H](NO)c1cc(OC(=O)C2CCC2)cc2ccccc12: 221
C#C[C@@H]1C[C@H](NC(=O)c2ccccc2)CCC[C@@H]1C(=O)O: 104
O=C(c1ccoc1)[C@@]12CCCC[C@@H]1CCCc1cnoc12: 207
c1ccc2c3c(cc(OC[C@@H]4COCO4)c2c1)CCCN3: 117
CO[C@@]1([C@H](C)c2ccc([C@@H](O)c3ccccc3)nc2)CO1: 189